**Electron affinities of radicals, calculated (gas phase, 298.15 K, ±2 kJ/mol)**

{"radical": "C[C](N)C(=O)OCCN", "anion": "C[C-](N)C(=O)OCCN", "electron_affinity_kj_per_mol": 103.3}
{"radical": "CC(N)C(=O)OCC[NH]", "anion": "CC(N)C(=O)OCC[NH-]", "electron_affinity_kj_per_mol": 107.8}
{"radical": "CC([NH])C(=O)OCCN", "anion": "CC([NH-])C(=O)OCCN", "electron_affinity_kj_per_mol": 139.1}
{"radical": "[O]OC=CCC1CC1", "anion": "[O-]OC=CCC1CC1", "electron_affinity_kj_per_mol": 169.1}
{"radical": "O=CCNC(=O)[CH]CO", "anion": "O=CCNC(=O)[CH-]CO", "electron_affinity_kj_per_mol": 184.4}
{"radical": "O=C[CH]NC(=O)CCO", "anion": "O=C[CH-]NC(=O)CCO", "electron_affinity_kj_per_mol": 206.5}
{"radical": "C=CCNC[S]", "anion": "C=CCNC[S-]", "electron_affinity_kj_per_mol": 211.0}
{"radical": "C=COCC=CC[O]", "anion": "C=COCC=CC[O-]", "electron_affinity_kj_per_mol": 220.2}
{"radical": "O=CC[N]C(=O)CCO", "anion": "O=CC[N-]C(=O)CCO", "electron_affinity_kj_per_mol": 322.3}